Bonds broken and formed, computed (isolated molecules, 298.15 K, bond dissociation enthalpies in kcal/mol, from a machine-learned potential, ±0.5 kcal/mol)

FC(F)(F)Oc1cccnn1 + hydrogen fluoride, F -> Fc1ccc(OC(F)(F)F)nn1 + hydrogen, [H][H]; broken C-H in FC(F)(F)Oc1cccnn1 110.1, F-H in hydrogen fluoride, F 136.3; formed C-F in Fc1ccc(OC(F)(F)F)nn1 125.3, H-H in hydrogen, [H][H] 104.1; ΔH 246.4 - 229.4 = 17.0 kcal/mol